**Bonds broken and formed, calculated (gas phase, 298.15 K, bond dissociation enthalpies in kJ/mol, ±1.9 kJ/mol)**

COC(=S)C[SiH3] + OO -> COO + OC(=S)C[SiH3]; broken O-C in COC(=S)C[SiH3] 395.6, O-O in OO 209.5; formed O-O in COO 184.3, C-O in OC(=S)C[SiH3] 432.2; ΔH 605.1 - 616.5 = -11.4 kJ/mol